Calculated bond lengths and angles (gas phase, atoms numbered as in the SMILES, hydrogens last):

**CS(=O)(=O)c1ccc(-c2ccc(N)cc2)[nH]1**

bond     length (Å)
C1-S2    1.767
S2=O3    1.437
S2=O4    1.430
S2-C5    1.730
C5:C6    1.378
C6:C7    1.412
C7:C8    1.387
C8-C9    1.460
C9:C10   1.397
C10:C11  1.386
C11:C12  1.396
C12-N13  1.394
C12:C14  1.397
C14:C15  1.385
C8:N16   1.365
N16:C5   1.371
C15:C9   1.397

angle      value (degrees)
C1-S2-O3   107.3
C1-S2-O4   107.4
C1-S2-C5   104.6
O3-S2-O4   121.3
O3-S2-C5   106.0
O4-S2-C5   109.0
S2-C5-C6   131.8
S2-C5-N16  119.6
C6-C5-N16  108.5
C5-C6-C7   106.6
C6-C7-C8   108.0
C7-C8-C9   130.8
C7-C8-N16  107.3
C9-C8-N16  121.9

**CS(=O)(=O)c1ccc[nH]1**

bond   length (Å)
C1-S2  1.766
S2=O3  1.429
S2=O4  1.437
S2-C5  1.733
C5:C6  1.378
C6:C7  1.414
C7:C8  1.380
C8:N9  1.360
N9:C5  1.368

angle     value (degrees)
C1-S2-O3  107.5
C1-S2-O4  107.5
C1-S2-C5  104.6
O3-S2-O4  121.3
O3-S2-C5  108.9
O4-S2-C5  105.9
S2-C5-C6  131.7
S2-C5-N9  119.6
C6-C5-N9  108.6
C5-C6-C7  106.6
C6-C7-C8  107.5
C7-C8-N9  108.2
C8-N9-C5  109.1